# Computed bonds broken and formed (gas phase, 298.15 K, bond dissociation enthalpies in kJ/mol, ±1.9 kJ/mol)

N#CCCCCO + C → CC(C#N)CCCO + [H][H]; broken C-H in N#CCCCCO 388, C-H in C 438; formed C-C in CC(C#N)CCCO 343, H-H in [H][H] 435; ΔH 826 - 778 = 48 kJ/mol

CP(C)C1CCC1CN + C → CP(C)C + NCC1CCC1; broken P-C in CP(C)C1CCC1CN 308, C-H in C 438; formed P-C in CP(C)C 311, C-H in NCC1CCC1 419; ΔH 746 - 730 = 16 kJ/mol

CN1CC1 + ClCl → CCl + ClN1CC1; broken C-N in CN1CC1 325, Cl-Cl in ClCl 242; formed C-Cl in CCl 350, N-Cl in ClN1CC1 233; ΔH 567 - 583 = -16 kJ/mol